A distorted molecule, calculated forces (eV/Å, ±0.009) and positions (Å). Atoms in the order of the SMILES, hydrogens last

## C=C[C@@H]1C=C[C@H](S)C=C1

Energy above the relaxed shape: 3.17 eV

atom Fx Fy Fz x y z
C1 2.92 -1.81 -0.55 -0.50 0.85 2.99
C2 -5.67 6.49 0.73 -0.34 0.68 1.66
C3 -2.10 -0.46 -1.19 0.37 -0.26 0.88
C4 0.01 -3.19 -6.81 1.27 0.44 0.02
C5 1.12 4.76 5.09 1.30 0.07 -1.41
C6 -3.01 -1.15 4.61 0.26 -0.50 -2.24
S7 -0.58 1.54 0.39 -0.78 0.51 -3.25
C8 0.79 3.02 2.60 -0.65 -1.35 -1.23
C9 -0.13 -3.43 -1.57 -0.68 -1.05 0.14
H10 0.39 -1.12 -0.39 -0.99 1.71 3.49
H11 -1.68 1.46 0.77 0.27 0.10 3.43
H12 2.02 -2.26 1.06 -1.05 1.50 1.04
H13 1.70 -2.15 1.45 0.81 -0.82 1.62
H14 1.29 1.10 0.55 2.09 0.93 0.42
H15 0.57 -0.29 -0.74 1.98 0.76 -1.87
H16 1.26 -2.25 -2.84 0.72 -1.20 -2.78
H17 0.69 -1.11 -1.02 -1.29 1.36 -2.24
H18 -0.65 -0.87 -0.58 -1.48 -1.87 -1.63
H19 1.04 1.70 -1.57 -1.34 -1.74 0.84